Reaction thermochemistry (computed, isolated molecules, 298.15 K, ±0.8 kcal/mol):

reaction: type, heat of reaction (kcal/mol)
CC(=O)CNOC(=O)Cc1ccco1 ⇌ CC(=O)C=NOC(=O)Cc1ccco1 + [H][H]: reverse of the hydrogenation of the C=N bond, 20.3
CN=C(C)C=NOC(=O)Cc1ccco1 + O ⇌ CC(=O)C=NOC(=O)Cc1ccco1 + CN: reverse of the imine formation with methylamine, 3.6
O=C(C=NOC(=O)Cc1ccco1)CCl + Cl ⇌ CC(=O)C=NOC(=O)Cc1ccco1 + ClCl: reverse of the chlorination of a saturated carbon, 23.3
CC(O)C=NOC(=O)Cc1ccco1 ⇌ CC(=O)C=NOC(=O)Cc1ccco1 + [H][H]: reverse of the hydrogenation of the C=O bond, 15.6
CC(=O)C=NOC=O + CCc1ccco1 ⇌ CC(=O)C=NOC(=O)Cc1ccco1 + C: reverse of the exchange of groups with methane, -6.6
CC(O)(C#N)C=NOC(=O)Cc1ccco1 ⇌ CC(=O)C=NOC(=O)Cc1ccco1 + C#N: reverse of the addition of hydrogen cyanide to the carbonyl group, 9.4
CC(=O)C=NOC(=O)Cc1occc1[N+](=O)[O-] + O ⇌ CC(=O)C=NOC(=O)Cc1ccco1 + O[N+](=O)[O-]: reverse of the nitration of the aromatic ring with nitric acid, 28.6
CC(O)(O)C=NOC(=O)Cc1ccco1 ⇌ CC(=O)C=NOC(=O)Cc1ccco1 + O: reverse of the hydration of the carbonyl group, 4.4
O=C(C=NOC(=O)Cc1cccs1)CCl + Cl ⇌ CC(=O)C=NOC(=O)Cc1cccs1 + ClCl: reverse of the chlorination of a saturated carbon, 23.7
CC(=O)C=NOC(=O)Cc1sccc1Cl + Cl ⇌ CC(=O)C=NOC(=O)Cc1cccs1 + ClCl: reverse of the chlorination of the aromatic ring, 28.4
COC(C)(O)C=NOC(=O)Cc1cccs1 ⇌ CC(=O)C=NOC(=O)Cc1cccs1 + CO: reverse of the addition of methanol to the carbonyl group, 9.0
CC(O)(O)C=NOC(=O)Cc1cccs1 ⇌ CC(=O)C=NOC(=O)Cc1cccs1 + O: reverse of the hydration of the carbonyl group, 4.5
CC(=O)C=NOC(=O)Cc1cc(Cl)cs1 + Cl ⇌ CC(=O)C=NOC(=O)Cc1cccs1 + ClCl: reverse of the chlorination of the aromatic ring, 27.3
CC(O)(C#N)C=NOC(=O)Cc1cccs1 ⇌ CC(=O)C=NOC(=O)Cc1cccs1 + C#N: reverse of the addition of hydrogen cyanide to the carbonyl group, 8.7
CC(=O)C=NOC(=O)Cc1ccc([N+](=O)[O-])s1 + O ⇌ CC(=O)C=NOC(=O)Cc1cccs1 + O[N+](=O)[O-]: reverse of the nitration of the aromatic ring with nitric acid, 25.9
CC(C=NOC(=O)Cc1cccs1)=NO + O ⇌ CC(=O)C=NOC(=O)Cc1cccs1 + NO: reverse of the oxime formation, 14.1
N#CC=NOC(=O)CC(=O)CCl + Cl ⇌ CC(=O)CC(=O)ON=CC#N + ClCl: reverse of the chlorination of a saturated carbon, 24.7
CN=C(C)CC(=O)ON=CC#N + O ⇌ CC(=O)CC(=O)ON=CC#N + CN: reverse of the imine formation with methylamine, 1.3
CC(O)(C#N)CC(=O)ON=CC#N ⇌ CC(=O)CC(=O)ON=CC#N + C#N: reverse of the addition of hydrogen cyanide to the carbonyl group, 11.6
CC(O)(O)CC(=O)ON=CC#N ⇌ CC(=O)CC(=O)ON=CC#N + O: reverse of the hydration of the carbonyl group, 8.7
CC(CC(=O)ON=CC#N)=NO + O ⇌ CC(=O)CC(=O)ON=CC#N + NO: reverse of the oxime formation, 10.8
CC=O + CCC(=O)ON=CC#N ⇌ CC(=O)CC(=O)ON=CC#N + C: reverse of the exchange of groups with methane, -6.8
CC(=O)CC(=O)ONCC#N ⇌ CC(=O)CC(=O)ON=CC#N + [H][H]: reverse of the hydrogenation of the C=N bond, 22.8
CC(=O)CC(=O)ON=CC(N)=O ⇌ CC(=O)CC(=O)ON=CC#N + O: reverse of the addition of water to the C≡N bond, 24.8
CC(O)CC=NOC(=O)CCC(=O)O ⇌ CC(=O)CC=NOC(=O)CCC(=O)O + [H][H]: reverse of the hydrogenation of the C=O bond, 15.0
CC(=O)CCNOC(=O)CCC(=O)O ⇌ CC(=O)CC=NOC(=O)CCC(=O)O + [H][H]: reverse of the hydrogenation of the C=N bond, 19.1
CC(=O)CC=NOC(=O)C(Cl)CC(=O)O + Cl ⇌ CC(=O)CC=NOC(=O)CCC(=O)O + ClCl: reverse of the chlorination of a saturated carbon, 24.1
CC=O + CCC=NOC(=O)CCC(=O)O ⇌ CC(=O)CC=NOC(=O)CCC(=O)O + C: reverse of the exchange of groups with methane, -9.6
COC(=O)CCC(=O)ON=CCC(C)=O + O ⇌ CC(=O)CC=NOC(=O)CCC(=O)O + CO: reverse of the esterification with methanol, 3.0
CC(=O)C(Cl)C=NOC(=O)CCC(=O)O + Cl ⇌ CC(=O)CC=NOC(=O)CCC(=O)O + ClCl: reverse of the chlorination of a saturated carbon, 23.6
CCC(=O)ON=CCC(C)=O + O=C=O ⇌ CC(=O)CC=NOC(=O)CCC(=O)O: reverse of the loss of carbon dioxide, 4.9
CCCC(=O)ON=CCC(C)=O + O=CO ⇌ CC(=O)CC=NOC(=O)CCC(=O)O + C: reverse of the exchange of groups with methane, -11.6
CC(=O)CCNOC(C)=O ⇌ CC(=O)CC=NOC(C)=O + [H][H]: reverse of the hydrogenation of the C=N bond, 19.5
CC(=O)ON=CC(Cl)C(C)=O + Cl ⇌ CC(=O)CC=NOC(C)=O + ClCl: reverse of the chlorination of a saturated carbon, 24.7
COC(C)(O)CC=NOC(C)=O ⇌ CC(=O)CC=NOC(C)=O + CO: reverse of the addition of methanol to the carbonyl group, 11.2
CC(=O)ON=CCC(C)(O)C#N ⇌ CC(=O)CC=NOC(C)=O + C#N: reverse of the addition of hydrogen cyanide to the carbonyl group, 12.1
CC(=O)ON=CCC(C)=NO + O ⇌ CC(=O)CC=NOC(C)=O + NO: reverse of the oxime formation, 10.6
CC(C)=O + CC=NOC(C)=O ⇌ CC(=O)CC=NOC(C)=O + C: reverse of the exchange of groups with methane, -1.6
CC(=O)CC=NOC(=O)CCl + Cl ⇌ CC(=O)CC=NOC(C)=O + ClCl: reverse of the chlorination of a saturated carbon, 22.8
CC(=O)ON=CCC(C)O ⇌ CC(=O)CC=NOC(C)=O + [H][H]: reverse of the hydrogenation of the C=O bond, 14.7
CC(=O)CC(Cl)C(=O)ON=COC(F)(F)F + Cl ⇌ CC(=O)CCC(=O)ON=COC(F)(F)F + ClCl: reverse of the chlorination of a saturated carbon, 23.5
O=C(CCl)CCC(=O)ON=COC(F)(F)F + Cl ⇌ CC(=O)CCC(=O)ON=COC(F)(F)F + ClCl: reverse of the chlorination of a saturated carbon, 23.6
CC(O)(C#N)CCC(=O)ON=COC(F)(F)F ⇌ CC(=O)CCC(=O)ON=COC(F)(F)F + C#N: reverse of the addition of hydrogen cyanide to the carbonyl group, 9.0
CC(=O)CCC(=O)ONCOC(F)(F)F ⇌ CC(=O)CCC(=O)ON=COC(F)(F)F + [H][H]: reverse of the hydrogenation of the C=N bond, 23.9
CC(O)(O)CCC(=O)ON=COC(F)(F)F ⇌ CC(=O)CCC(=O)ON=COC(F)(F)F + O: reverse of the hydration of the carbonyl group, 4.2
CC=O + CCCC(=O)ON=COC(F)(F)F ⇌ CC(=O)CCC(=O)ON=COC(F)(F)F + C: reverse of the exchange of groups with methane, -10.7
CC(O)CCC(=O)ON=COC(F)(F)F ⇌ CC(=O)CCC(=O)ON=COC(F)(F)F + [H][H]: reverse of the hydrogenation of the C=O bond, 11.4
CN=C(C)CCC(=O)ON=COC(F)(F)F + O ⇌ CC(=O)CCC(=O)ON=COC(F)(F)F + CN: reverse of the imine formation with methylamine, -0.8
CC(=O)NC=NOC(=O)C(Cl)Br + Cl ⇌ CC(=O)NC=NOC(=O)CBr + ClCl: reverse of the chlorination of a saturated carbon, 22.6
O=C(CCl)NC=NOC(=O)CBr + Cl ⇌ CC(=O)NC=NOC(=O)CBr + ClCl: reverse of the chlorination of a saturated carbon, 22.4
CC + O=CNC=NOC(=O)CBr ⇌ CC(=O)NC=NOC(=O)CBr + C: reverse of the exchange of groups with methane, -12.8
CC(=O)NC=NOC(=O)CCl + Br ⇌ CC(=O)NC=NOC(=O)CBr + Cl: reverse of the exchange of bromine for chlorine, -2.3
CC(=O)O + NC=NOC(=O)CBr ⇌ CC(=O)NC=NOC(=O)CBr + O: reverse of the hydrolysis of the C(=O)-N bond, -0.7
CC(=O)NCNOC(=O)CBr ⇌ CC(=O)NC=NOC(=O)CBr + [H][H]: reverse of the hydrogenation of the C=N bond, 15.3
CC(=O)NC=NOC(=O)CN + Br ⇌ CC(=O)NC=NOC(=O)CBr + N: reverse of the exchange of bromine for amino, -3.3
CC(=O)OC=NOC(=O)CCC(N)=O ⇌ CC(=O)OC=NOC(=O)CCC#N + O: reverse of the addition of water to the C≡N bond, 17.1
CC#N + CCC(=O)ON=COC(C)=O ⇌ CC(=O)OC=NOC(=O)CCC#N + C: reverse of the exchange of groups with methane, -2.4
N#CCCC(=O)ON=COC(=O)CCl + Cl ⇌ CC(=O)OC=NOC(=O)CCC#N + ClCl: reverse of the chlorination of a saturated carbon, 19.3
CC(=O)OC=NOC(C)=O + CCC#N ⇌ CC(=O)OC=NOC(=O)CCC#N + C: reverse of the exchange of groups with methane, -3.1
CC(=O)OCNOC(=O)CCC#N ⇌ CC(=O)OC=NOC(=O)CCC#N + [H][H]: reverse of the hydrogenation of the C=N bond, 23.8
CC(=O)OC=NOC(=O)C(Cl)CC#N + Cl ⇌ CC(=O)OC=NOC(=O)CCC#N + ClCl: reverse of the chlorination of a saturated carbon, 21.0
CC(=O)O + N#CCCC(=O)ON=CO ⇌ CC(=O)OC=NOC(=O)CCC#N + O: reverse of the hydrolysis of the C(=O)-O bond, 5.6